Tautomers (calculated, gas phase, 298.15 K, from a machine-learned potential, ±0.4 kcal/mol)

| tautomer A | tautomer B | ΔH (A to B) (kcal/mol) | ΔG (A to B) (kcal/mol) | B at equilibrium (%) |
| --- | --- | --- | --- | --- |
| C=Cc1cc(=N)o[nH]1 | C=Cc1cc(N)on1 | -16.2 | -16.5 | >99 |
| C=CC1=NOC(=N)C1 | C=Cc1cc(N)on1 | -7.4 | -7.6 | >99 |
| C=C(O)OCC=NCO | CC(=O)OCC=NCO | -26.1 | -26.7 | >99 |
| O=c1[nH]ncn1CCO | OCCn1cnnc1O | 15.5 | 14.7 | <1 |
| CCCOC=C(O)O | CCCOCC(=O)O | -23.8 | -23.3 | >99 |
| CC(C)=C(O)CC1CC1 | CC(C)C(=O)CC1CC1 | -10.0 | -10.0 | >99 |
| CC(C)C(O)=CC1CC1 | CC(C)C(=O)CC1CC1 | -7.9 | -8.4 | >99 |
| S=C1C=CN=CC1Cl | Sc1ccncc1Cl | -29.1 | -28.8 | >99 |
| S=c1cc[nH]cc1Cl | Sc1ccncc1Cl | -8.5 | -8.8 | >99 |
| CSCCCC=[N+]([O-])O | CSCCCC[N+](=O)[O-] | -12.0 | -11.4 | >99 |
| CCC(N)=O | CCC(=N)O | 11.6 | 12.5 | <1 |
| CC=C(N)O | CCC(=N)O | -12.3 | -11.5 | >99 |
| OC1=NCC(=C(O)O)C1 | O=C1CC(C(=O)O)CN1 | -35.2 | -34.6 | >99 |
| OC1=CC(=C(O)O)CN1 | O=C1CC(C(=O)O)CN1 | -48.1 | -47.5 | >99 |
| O=C(O)C1C=C(O)NC1 | O=C1CC(C(=O)O)CN1 | -25.3 | -25.2 | >99 |
| O=C1CC(=C(O)O)CN1 | O=C1CC(C(=O)O)CN1 | -23.9 | -22.9 | >99 |
| CC#CC(=N)C(O)NC | CC#CC(N)C(=O)NC | -18.6 | -19.5 | >99 |
| CC#CC(N)=C(O)NC | CC#CC(N)C(=O)NC | -14.0 | -14.7 | >99 |
| CC#CC(N)C(O)=NC | CC#CC(N)C(=O)NC | -13.6 | -13.9 | >99 |
| OC(O)=NS | O=C(O)NS | -15.4 | -15.5 | >99 |
| C=C(O)OC(C)S | CC(=O)OC(C)S | -27.5 | -27.8 | >99 |